## Enthalpies of isomers of C15H24N2O6S (computed, isolated molecules, 298.15 K, ±1.4 kJ/mol)

| isomer | ΔH relative to the lowest isomer listed (kJ/mol) |
| --- | --- |
| CC(=O)N[C@H]1CSCC[C@@H]1C(=O)OCN(CCO)[C@H]1CO[C@H]1C=O | 0 |
| CC(=O)N[C@H]1CSCC[C@@H]1C(=O)OCN(CCO)[C@H]1CO[C@@H]1C=O | 0 |
| CC(=O)N[C@H]1CSCC[C@H]1C(=O)OCN(CCO)[C@@H]1CO[C@@H]1C=O | 2 |
| CC(=O)N[C@H]1CSCC[C@H]1C(=O)OCN(CCO)[C@H]1CO[C@@H]1C=O | 13 |